Geometry (calculated, isolated molecules, Å, at the energy minimum)

COc1ccc(CSCc2ccc(N)cc2)cc1, C15H17NOS

35
COc1ccc(CSCc2ccc(N)cc2)cc1
C 1.7131 -1.2784 4.7956
O 2.4306 -1.8214 3.7058
C 2.2242 -1.2488 2.4892
C 1.3680 -0.1800 2.2554
C 1.2405 0.3238 0.9577
C 1.9501 -0.2165 -0.1044
C 1.8057 0.3457 -1.4898
S 1.2772 -0.8704 -2.7249
C -0.3233 -1.3360 -2.0137
C -1.2970 -0.1980 -1.8934
C -1.8774 0.1140 -0.6675
C -2.7910 1.1558 -0.5443
C -3.1463 1.9169 -1.6563
N -4.0179 3.0035 -1.5320
C -2.5621 1.6128 -2.8894
C -1.6527 0.5732 -3.0010
C 2.8023 -1.2973 0.1515
C 2.9428 -1.8073 1.4274
H 0.6359 -1.3672 4.6428
H 1.9704 -0.2299 4.9552
H 2.0041 -1.8588 5.6646
H 0.7996 0.2679 3.0557
H 0.5690 1.1543 0.7803
H 1.1018 1.1782 -1.4906
H 2.7605 0.7137 -1.8674
H -0.6986 -2.1095 -2.6849
H -0.1551 -1.7943 -1.0388
H -1.6124 -0.4655 0.2079
H -3.2274 1.3819 0.4204
H -4.4966 3.2417 -2.3847
H -4.6660 2.9222 -0.7661
H -2.8224 2.1991 -3.7615
H -1.1999 0.3603 -3.9608
H 3.3489 -1.7459 -0.6678
H 3.6013 -2.6398 1.6302

Rotational constants (GHz): 0.606, 0.206, 0.165

CP(C)CSCC1CC1, C7H15PS

24
CP(C)CSCC1CC1
C 0.4849 3.1130 -0.2838
P -0.4727 1.5512 -0.3522
C -2.0172 2.0999 0.4800
C 0.3011 0.6823 1.0823
S 1.9655 0.0747 0.7301
C 1.6213 -1.2010 -0.5096
C 0.7835 -2.3439 -0.0126
C -0.7083 -2.3051 -0.2008
C 0.1289 -3.2409 -1.0266
H 0.0971 3.8114 -1.0241
H 1.5254 2.9006 -0.5249
H 0.4339 3.5751 0.7040
H -2.6529 1.2376 0.6792
H -1.8117 2.6154 1.4200
H -2.5639 2.7734 -0.1793
H 0.4115 1.3668 1.9267
H -0.3334 -0.1457 1.3983
H 2.6123 -1.5470 -0.8065
H 1.1530 -0.7404 -1.3807
H 1.1453 -2.8175 0.8901
H -1.3316 -2.7300 0.5714
H -1.1182 -1.4391 -0.7015
H 0.2691 -2.9941 -2.0689
H 0.0771 -4.2968 -0.8108

Rotational constants (GHz): 1.746, 0.709, 0.574

CP(C)CSCC1CCC1, C8H17PS

27
CP(C)CSCC1CCC1
C -0.1320 2.7590 1.8079
P -0.4461 2.3858 0.0403
C -1.4720 3.8480 -0.3967
C -1.8118 1.1601 0.2611
S -1.2125 -0.4381 0.8530
C -0.4299 -1.0440 -0.6626
C 0.3420 -2.3067 -0.3624
C 1.6226 -2.2062 0.4962
C 2.2656 -3.2657 -0.4256
C 1.2084 -2.9084 -1.4931
H -1.0426 3.0726 2.3221
H 0.2640 1.8678 2.2925
H 0.6118 3.5509 1.8865
H -2.2934 3.9925 0.3076
H -0.8475 4.7408 -0.3962
H -1.8802 3.7258 -1.3994
H -2.5288 1.5168 1.0043
H -2.3453 1.0210 -0.6811
H 0.2444 -0.2726 -1.0388
H -1.2038 -1.2293 -1.4105
H -0.3233 -3.0708 0.0456
H 1.5459 -2.4219 1.5591
H 2.0883 -1.2287 0.3633
H 2.1089 -4.2716 -0.0392
H 3.3138 -3.1451 -0.6875
H 0.7838 -3.7116 -2.0916
H 1.5699 -2.1203 -2.1548

Rotational constants (GHz): 2.026, 0.403, 0.396

CP(C)CSC[N+](=O)[O-], C4H10NO2PS

19
CP(C)CSC[N+](=O)[O-]
C 0.4140 -2.2961 -0.9985
P 0.3719 -0.4614 -1.0173
C 2.1544 -0.1046 -1.2540
C 0.2675 -0.1860 0.8066
S 0.1990 1.5715 1.2350
C -1.3971 2.0023 0.5566
N -2.5056 1.5242 1.4430
O -2.8241 0.3471 1.3347
O -2.9959 2.3233 2.2210
H -0.5634 -2.6793 -0.7088
H 1.1687 -2.6812 -0.3109
H 0.6336 -2.6588 -2.0020
H 2.3371 0.9526 -1.0663
H 2.4304 -0.3166 -2.2862
H 2.7804 -0.7020 -0.5887
H -0.6080 -0.6892 1.2155
H 1.1554 -0.5668 1.3158
H -1.4716 3.0831 0.5190
H -1.5467 1.5379 -0.4147

Rotational constants (GHz): 2.290, 0.625, 0.540

CP(C)CSC[SiH3], C4H13PSSi

20
CP(C)CSC[SiH3]
C 2.3208 1.4444 1.3649
P 0.7117 0.5878 1.1266
C 1.0508 -0.9607 2.0477
C 1.0072 -0.0419 -0.5851
S -0.3549 -1.0602 -1.1970
C -1.6233 0.1997 -1.4171
Si -3.2643 -0.5997 -1.8480
H 2.4177 1.7520 2.4055
H 3.1647 0.8019 1.1079
H 2.3542 2.3406 0.7465
H 0.2809 -1.6920 1.8058
H 2.0291 -1.3742 1.7955
H 1.0121 -0.7645 3.1183
H 1.8980 -0.6742 -0.6135
H 1.1631 0.7953 -1.2679
H -1.7365 0.7673 -0.4913
H -1.3264 0.8888 -2.2102
H -4.2440 0.4620 -2.1506
H -3.1126 -1.4709 -3.0284
H -3.7483 -1.4014 -0.7096

Rotational constants (GHz): 3.180, 0.595, 0.591

CP(C)CSCc1ccc(C#N)cc1, C11H14NPS

28
CP(C)CSCc1ccc(C#N)cc1
C -0.5501 -3.2702 -0.3314
P 0.7780 -2.1144 -0.8552
C 2.2330 -3.2190 -0.7054
C 0.9573 -1.1882 0.7337
S 2.2861 0.0344 0.6999
C 1.6412 1.1764 -0.5579
C 0.2976 1.7374 -0.2007
C -0.8378 1.3376 -0.9032
C -2.0912 1.8354 -0.5688
C -2.2138 2.7446 0.4804
C -3.5042 3.2633 0.8313
N -4.5465 3.6807 1.1153
C -1.0814 3.1513 1.1933
C 0.1609 2.6439 0.8532
H -0.3094 -3.7679 0.6094
H -0.6938 -4.0254 -1.1033
H -1.4870 -2.7260 -0.2169
H 3.1414 -2.6209 -0.7601
H 2.2390 -3.9264 -1.5335
H 2.2247 -3.7714 0.2359
H 0.0142 -0.6961 0.9795
H 1.2065 -1.8683 1.5515
H 1.6003 0.6687 -1.5194
H 2.3918 1.9643 -0.6148
H -0.7372 0.6291 -1.7149
H -2.9705 1.5252 -1.1143
H -1.1862 3.8578 2.0036
H 1.0366 2.9442 1.4129

Rotational constants (GHz): 1.019, 0.273, 0.234